Deprotonation enthalpies (calculated, gas phase, 298.15 K, ±0.5 kcal/mol)

**CSCC(C)CNC(C)=O**

ion formed	atom	deprotonation enthalpy (kcal/mol)
CSCC(C)C[N-]C(C)=O	N	355.6
[CH2-]C(=O)NCC(C)CSC	C	372.8

**CC(=O)CC(C#N)Cc1ccc(C)cc1**

ion formed	atom	deprotonation enthalpy (kcal/mol)
CC(=O)[CH-]C(C#N)Cc1ccc(C)cc1	C	351.1
[CH2-]C(=O)CC(C#N)Cc1ccc(C)cc1	C	353.7
CC(=O)C[C-](C#N)Cc1ccc(C)cc1	C	361.9

**COc1ccc(CC(=O)CC(O)C#N)cc1**

ion formed	atom	deprotonation enthalpy (kcal/mol)
COc1ccc([CH-]C(=O)CC(O)C#N)cc1	C	334.3
COc1ccc(CC(=O)[CH-]C(O)C#N)cc1	C	341.1
COc1ccc(CC(=O)CC([O-])C#N)cc1	O	344.3
COc1ccc(CC(=O)C[C-](O)C#N)cc1	C	367.3

**CSC1OC1CC(=O)O**

ion formed	atom	deprotonation enthalpy (kcal/mol)
CSC1OC1CC(=O)[O-]	O	335.7

**C#CCCC(C)C#N**

ion formed	atom	deprotonation enthalpy (kcal/mol)
[C-]#CCCC(C)C#N	C	370.8
C#CCC[C-](C)C#N	C	372.4

**C#CC(O)C(C)O**

ion formed	atom	deprotonation enthalpy (kcal/mol)
C#CC([O-])C(C)O	O	356.1
C#CC(O)C(C)[O-]	O	356.8
[C-]#CC(O)C(C)O	C	364.8